Conformers (computed, gas phase, atoms numbered as in the SMILES, hydrogens last, ±0.1 kcal/mol)

C#CCCC#CCC:

conformer: shape, energy above the lowest (kcal/mol)
- 1: C2-C3-C4-C5 -180°, 0.00
- 2: C2-C3-C4-C5 -180°, 0.02
- 3: C2-C3-C4-C5 -64°, 0.66
- 4: C2-C3-C4-C5 65°, 0.75
- 5: C2-C3-C4-C5 -65°, 0.78

NN[C@H]1CC[C@H]([C@H](O)c2cnccn2)C1:

- 1: H16-N1-N2-C3 158°; N1-N2-C3-C4 176°; C5-C6-C7-O8 -54°; C6-C7-O8-H26 -116°; C6-C7-C9-C10 -65°; hydrogen bond O8-H···N14 1.98 Å, 0.00
- 2: H16-N1-N2-C3 30°; N1-N2-C3-C4 -178°; C5-C6-C7-O8 -62°; C6-C7-O8-H26 -114°; C6-C7-C9-C10 -69°; hydrogen bond O8-H···N14 2.00 Å, 0.97
- 3: H16-N1-N2-C3 -86°; N1-N2-C3-C4 74°; C5-C6-C7-O8 -175°; C6-C7-O8-H26 -88°; C6-C7-C9-C10 -91°; hydrogen bond O8-H···N14 2.14 Å, 1.16
- 4: H16-N1-N2-C3 84°; N1-N2-C3-C4 72°; C5-C6-C7-O8 -61°; C6-C7-O8-H26 -115°; C6-C7-C9-C10 -67°; hydrogen bond O8-H···N14 1.98 Å, 1.23
- 5: H16-N1-N2-C3 157°; N1-N2-C3-C4 177°; C5-C6-C7-O8 -173°; C6-C7-O8-H26 -82°; C6-C7-C9-C10 -97°; hydrogen bond O8-H···N14 2.21 Å, 1.52